**Bonds broken and formed, calculated (isolated molecules, 298.15 K, bond dissociation enthalpies in kJ/mol, machine-learned potential, ±2 kJ/mol)**

CN(C)C1C(=O)NC(=O)C1P(C)C + Cl → CN(C)C1C(=O)NC(=O)C1(Cl)P(C)C + [H][H]
Broken: C-H in CN(C)C1C(=O)NC(=O)C1P(C)C 365.1, Cl-H in Cl 431.1
Formed: C-Cl in CN(C)C1C(=O)NC(=O)C1(Cl)P(C)C 279.4, H-H in [H][H] 435.4
ΔH = 796.2 - 714.8 = 81.4 kJ/mol

CCCc1ccc([N+](=O)[O-])cc1 + N → NCCCc1ccc([N+](=O)[O-])cc1 + [H][H]
Broken: C-H in CCCc1ccc([N+](=O)[O-])cc1 425.6, N-H in N 448.6
Formed: C-N in NCCCc1ccc([N+](=O)[O-])cc1 362.5, H-H in [H][H] 435.4
ΔH = 874.2 - 797.9 = 76.3 kJ/mol

COC(C)(C)CC(N)=O + Cl → NC(=O)CCl + COC(C)C
Broken: C-C in COC(C)(C)CC(N)=O 349.3, Cl-H in Cl 431.1
Formed: C-Cl in NC(=O)CCl 335.7, C-H in COC(C)C 396.9
ΔH = 780.4 - 732.6 = 47.8 kJ/mol

N=C(CC1CO1)OCC=O + OO → OC1CO1 + N=C(CO)OCC=O
Broken: C-C in N=C(CC1CO1)OCC=O 376.9, O-O in OO 209.5
Formed: C-O in OC1CO1 441.5, C-O in N=C(CO)OCC=O 368.0
ΔH = 586.4 - 809.5 = -223.1 kJ/mol

c1ccc(-c2ccnc(-c3ccccc3)n2)cc1 + BrBr → Brc1ccnc(-c2ccccc2)n1 + Brc1ccccc1
Broken: C-C in c1ccc(-c2ccnc(-c3ccccc3)n2)cc1 475.9, Br-Br in BrBr 192.5
Formed: C-Br in Brc1ccnc(-c2ccccc2)n1 320.2, C-Br in Brc1ccccc1 343.3
ΔH = 668.4 - 663.5 = 4.9 kJ/mol

NC(=O)C(Br)CBr + C → CC(N)=O + BrCCBr
Broken: C-C in NC(=O)C(Br)CBr 343.4, C-H in C 438.0
Formed: C-C in CC(N)=O 366.9, C-H in BrCCBr 407.5
ΔH = 781.4 - 774.4 = 7.0 kJ/mol

CS(=O)(=O)c1cccc2ccc(CN)cc12 + O → CS(=O)(=O)O + NCc1ccc2ccccc2c1
Broken: S-C in CS(=O)(=O)c1cccc2ccc(CN)cc12 345.3, O-H in O 496.4
Formed: S-O in CS(=O)(=O)O 378.3, C-H in NCc1ccc2ccccc2c1 472.6
ΔH = 841.7 - 850.9 = -9.2 kJ/mol